Conformers (computed, isolated molecules, atoms numbered as in the SMILES, hydrogens last, from a machine-learned potential, ±0.1 kcal/mol)

**CC(=O)CCC=C=CCO**

| conformer | shape | ΔE (kcal/mol) |
| --- | --- | --- |
| 1 | C1-C2-C4-C5 -160°; C2-C4-C5-C6 69°; C4-C5-C6-C7 -19°; C7-C8-C9-O10 105°; C8-C9-O10-H22 -74°; hydrogen bond O10-H···O3 2.06 Å | 0.00 |
| 2 | C1-C2-C4-C5 52°; C2-C4-C5-C6 67°; C4-C5-C6-C7 -43°; C7-C8-C9-O10 -8°; C8-C9-O10-H22 -71°; hydrogen bond O10-H···O3 2.00 Å | 2.19 |
| 3 | C1-C2-C4-C5 -157°; C2-C4-C5-C6 72°; C4-C5-C6-C7 -10°; C7-C8-C9-O10 -10°; C8-C9-O10-H22 39° | 2.51 |
| 4 | C1-C2-C4-C5 171°; C2-C4-C5-C6 -66°; C4-C5-C6-C7 -110°; C7-C8-C9-O10 119°; C8-C9-O10-H22 -56° | 3.30 |
| 5 | C1-C2-C4-C5 173°; C2-C4-C5-C6 177°; C4-C5-C6-C7 114°; C7-C8-C9-O10 122°; C8-C9-O10-H22 -58° | 3.87 |

**CC(=O)NC=C=CCC1CC1**

| conformer | shape | ΔE (kcal/mol) |
| --- | --- | --- |
| 1 | C1-C2-N4-C5 178°; C2-N4-C5-C6 -180°; C6-C7-C8-C9 4°; C7-C8-C9-C10 -153° | 0.00 |
| 2 | C1-C2-N4-C5 -180°; C2-N4-C5-C6 179°; C6-C7-C8-C9 122°; C7-C8-C9-C10 81° | 0.07 |
| 3 | C1-C2-N4-C5 -179°; C2-N4-C5-C6 180°; C6-C7-C8-C9 -114°; C7-C8-C9-C10 154° | 0.17 |
| 4 | C1-C2-N4-C5 179°; C2-N4-C5-C6 180°; C6-C7-C8-C9 -117°; C7-C8-C9-C10 82° | 0.27 |

**CC(=O)NC=C=CCP(C)C**

| conformer | shape | ΔE (kcal/mol) |
| --- | --- | --- |
| 1 | C1-C2-N4-C5 -178°; C2-N4-C5-C6 -178°; C6-C7-C8-P9 -108°; C7-C8-P9-C10 175° | 0.00 |
| 2 | C1-C2-N4-C5 -178°; C2-N4-C5-C6 179°; C6-C7-C8-P9 108°; C7-C8-P9-C10 -72° | 0.00 |
| 3 | C1-C2-N4-C5 -179°; C2-N4-C5-C6 -179°; C6-C7-C8-P9 101°; C7-C8-P9-C10 49° | 0.09 |
| 4 | C1-C2-N4-C5 179°; C2-N4-C5-C6 -179°; C6-C7-C8-P9 98°; C7-C8-P9-C10 169° | 0.52 |
| 5 | C1-C2-N4-C5 0°; C2-N4-C5-C6 -180°; C6-C7-C8-P9 110°; C7-C8-P9-C10 -74° | 1.89 |

**CC(=O)NC=C=CC[S@@](C)=O**

| conformer | shape | ΔE (kcal/mol) |
| --- | --- | --- |
| 1 | C1-C2-N4-C5 175°; C2-N4-C5-C6 172°; C6-C7-C8-S9 -76°; C7-C8-S9-C10 -61°; hydrogen bond N4-H···O11 2.08 Å | 0.00 |
| 2 | C1-C2-N4-C5 -175°; C2-N4-C5-C6 -173°; C6-C7-C8-S9 82°; C7-C8-S9-C10 -170°; hydrogen bond N4-H···O11 2.11 Å | 0.73 |
| 3 | C1-C2-N4-C5 178°; C2-N4-C5-C6 180°; C6-C7-C8-S9 -112°; C7-C8-S9-C10 73° | 3.82 |
| 4 | C1-C2-N4-C5 -180°; C2-N4-C5-C6 -178°; C6-C7-C8-S9 -115°; C7-C8-S9-C10 -174° | 3.92 |
| 5 | C1-C2-N4-C5 -176°; C2-N4-C5-C6 180°; C6-C7-C8-S9 89°; C7-C8-S9-C10 64° | 4.20 |

**CC(=O)NC=C=CCc1ccc(C#N)cc1**

| conformer | shape | ΔE (kcal/mol) |
| --- | --- | --- |
| 1 | C1-C2-N4-C5 180°; C2-N4-C5-C6 -179°; C6-C7-C8-C9 116°; C7-C8-C9-C10 -65° | 0.00 |
| 2 | C1-C2-N4-C5 -179°; C2-N4-C5-C6 -180°; C6-C7-C8-C9 114°; C7-C8-C9-C10 108° | 0.03 |
| 3 | C1-C2-N4-C5 -178°; C2-N4-C5-C6 179°; C6-C7-C8-C9 117°; C7-C8-C9-C10 -72° | 0.04 |
| 4 | C1-C2-N4-C5 178°; C2-N4-C5-C6 180°; C6-C7-C8-C9 113°; C7-C8-C9-C10 94° | 0.08 |
| 5 | C1-C2-N4-C5 -178°; C2-N4-C5-C6 178°; C6-C7-C8-C9 65°; C7-C8-C9-C10 -81° | 0.96 |

**CC(=O)NCC=C=CC1CC1**

| conformer | shape | ΔE (kcal/mol) |
| --- | --- | --- |
| 1 | C1-C2-N4-C5 -175°; C2-N4-C5-C6 93°; N4-C5-C6-C7 117°; C7-C8-C9-C10 -144° | 0.00 |
| 2 | C1-C2-N4-C5 -176°; C2-N4-C5-C6 84°; N4-C5-C6-C7 118°; C7-C8-C9-C10 -82° | 0.11 |
| 3 | C1-C2-N4-C5 174°; C2-N4-C5-C6 -81°; N4-C5-C6-C7 -119°; C7-C8-C9-C10 8° | 0.21 |
| 4 | C1-C2-N4-C5 -176°; C2-N4-C5-C6 82°; N4-C5-C6-C7 117°; C7-C8-C9-C10 9° | 0.26 |
| 5 | C1-C2-N4-C5 -175°; C2-N4-C5-C6 82°; N4-C5-C6-C7 119°; C7-C8-C9-C10 6° | 0.26 |